Calculated isomers (gas phase, 298.15 K)

C10H12BrNO2 (±1 kJ/mol)

isomer: ΔH relative to the lowest isomer listed (kJ/mol)
- Br[C@H]1COC[C@H]1COc1cccnc1: 1
- Br[C@H]1COC[C@@H]1COc1cccnc1: 0

C11H16BrF2N3O2 (±1.2 kJ/mol)

- CO[C@]1(NC(C)=O)CN[C@H](Br)NC[C@@H]1C#CC(F)F: 11
- CO[C@]1(NC(C)=O)CN[C@@H](Br)NC[C@@H]1C#CC(F)F: 17
- CO[C@]1(NC(C)=O)CN[C@@H](Br)NC[C@H]1C#CC(F)F: 12
- CO[C@]1(NC(C)=O)CN[C@H](Br)NC[C@H]1C#CC(F)F: 0

C11H18O (±2 kJ/mol)

- COC/C=C(/C1CCC1)C1CC1: 312
- CC#CC[C@H](CC=O)C(C)(C)C: 200
- CC(=O)[C@H]1CC[C@H](C2CCC2)C1: 101
- C=CC/C=C/C(=O)CC(C)(C)C: 134
- CC(=O)[C@H]1CC[C@H]2CCCC[C@@H]21: 0

C6H12N2O2 (±0.8 kJ/mol)

- CC(=O)O[C@H]1N[C@H]1N(C)C: 8
- CC(=O)O[C@H]1N[C@@H]1N(C)C: 0